Calculated reaction enthalpies from bond strengths (isolated molecules, 298.15 K, bond dissociation enthalpies in kJ/mol, machine-learned potential, ±2 kJ/mol):

CS(=O)(=O)C=CCOO + Br -> CS(=O)(=O)C=CCBr + OO; broken C-O in CS(=O)(=O)C=CCOO 230.4, Br-H in Br 364.7; formed C-Br in CS(=O)(=O)C=CCBr 231.0, O-H in OO 363.8; ΔH 595.1 - 594.8 = 0.3 kJ/mol